Calculated bond lengths and angles (gas phase, atoms numbered as in the SMILES, hydrogens last)

CN(C)/N=C\C=C/c1ccc(C(F)(F)F)cc1:

bond: length (Å)
C1-N2: 1.457
N2-C3: 1.461
N2-N4: 1.415
N4=C5: 1.286
C5-C6: 1.456
C6=C7: 1.346
C7-C8: 1.468
C8:C9: 1.399
C9:C10: 1.389
C10:C11: 1.390
C11-C12: 1.499
C12-F13: 1.336
C12-F14: 1.342
C12-F15: 1.338
C11:C16: 1.391
C16:C17: 1.386
C17:C8: 1.400

angle: value (degrees)
C1-N2-C3: 109.8
C1-N2-N4: 107.1
C3-N2-N4: 110.8
N2-N4-C5: 115.4
N4-C5-C6: 126.2
C5-C6-C7: 125.7
C6-C7-C8: 127.0
C7-C8-C9: 122.6
C7-C8-C17: 118.9
C9-C8-C17: 118.5
C8-C9-C10: 120.8
C9-C10-C11: 119.8
C10-C11-C12: 120.1
C10-C11-C16: 120.3

CN(C)/N=C\C=C\c1ccc(C(F)(F)F)cc1:

bond: length (Å)
C1-N2: 1.462
N2-C3: 1.457
N2-N4: 1.426
N4=C5: 1.284
C5-C6: 1.452
C6=C7: 1.344
C7-C8: 1.462
C8:C9: 1.397
C9:C10: 1.389
C10:C11: 1.388
C11-C12: 1.499
C12-F13: 1.337
C12-F14: 1.342
C12-F15: 1.338
C11:C16: 1.394
C16:C17: 1.384
C17:C8: 1.401

angle: value (degrees)
C1-N2-C3: 109.6
C1-N2-N4: 108.9
C3-N2-N4: 106.7
N2-N4-C5: 114.6
N4-C5-C6: 127.3
C5-C6-C7: 121.0
C6-C7-C8: 126.5
C7-C8-C9: 118.8
C7-C8-C17: 122.8
C9-C8-C17: 118.4
C8-C9-C10: 121.2
C9-C10-C11: 119.5
C10-C11-C12: 120.2
C10-C11-C16: 120.2

CC(=O)NCNC(=O)OCN:

bond: length (Å)
C1-C2: 1.506
C2=O3: 1.220
C2-N4: 1.362
N4-C5: 1.446
C5-N6: 1.442
N6-C7: 1.363
C7=O8: 1.213
C7-O9: 1.342
O9-C10: 1.458
C10-N11: 1.415

angle: value (degrees)
C1-C2-O3: 122.3
C1-C2-N4: 116.3
O3-C2-N4: 121.4
C2-N4-C5: 119.0
N4-C5-N6: 114.0
C5-N6-C7: 117.8
N6-C7-O8: 124.3
N6-C7-O9: 111.1
O8-C7-O9: 124.5
C7-O9-C10: 114.5
O9-C10-N11: 110.4